Calculated positions (Å), a relaxed molecule. Atoms in the order of the SMILES, hydrogens last

C#CCCOC(C)=O

16
C#CCCOC(C)=O
C 0.571 -2.546 -2.889
C 0.282 -2.002 -1.852
C -0.032 -1.308 -0.607
C 0.804 -0.043 -0.473
O 0.580 0.575 0.801
C -0.526 1.341 0.891
C -0.657 1.930 2.262
O -1.292 1.512 -0.023
H 0.808 -3.032 -3.802
H 0.170 -1.963 0.241
H -1.089 -1.045 -0.587
H 0.564 0.658 -1.268
H 1.864 -0.277 -0.493
H -0.724 1.130 2.997
H 0.226 2.520 2.495
H -1.545 2.550 2.304